# Conformers (computed, isolated molecules, atoms numbered as in the SMILES, hydrogens last, machine-learned potential, ±0.004 eV)

## O/N=C\c1c(CNC2CCOCC2)ccc2c1CCOC2

conformer	shape	ΔE (eV)
1	H22-O1-N2-C3 -178°; N2-C3-C4-C5 -62°; C4-C5-C6-N7 -145°; C5-C6-N7-C8 -176°; C6-N7-C8-C9 175°; N7 on C8 equatorial	0.000
2	H22-O1-N2-C3 -179°; N2-C3-C4-C5 -92°; C4-C5-C6-N7 149°; C5-C6-N7-C8 -91°; C6-N7-C8-C9 -170°; N7 on C8 equatorial	0.002
3	H22-O1-N2-C3 -178°; N2-C3-C4-C5 118°; C4-C5-C6-N7 73°; C5-C6-N7-C8 175°; C6-N7-C8-C9 -61°; N7 on C8 equatorial	0.027

## CC(=O)C[C@](N)(C#N)C(F)F

conformer	shape	ΔE (eV)
1	C1-C2-C4-C5 168°; C2-C4-C5-N6 64°; C4-C5-N6-H17 -62°; C4-C5-C9-F10 -180°; hydrogen bond N6-H···O3 2.15 Å	0.000
2	C1-C2-C4-C5 169°; C2-C4-C5-N6 65°; C4-C5-N6-H17 -65°; C4-C5-C9-F10 -55°; hydrogen bond N6-H···O3 2.19 Å	0.054
3	C1-C2-C4-C5 -171°; C2-C4-C5-N6 -179°; C4-C5-N6-H17 178°; C4-C5-C9-F10 -167°	0.092
4	C1-C2-C4-C5 112°; C2-C4-C5-N6 -54°; C4-C5-N6-H17 179°; C4-C5-C9-F10 63°	0.099
5	C1-C2-C4-C5 -173°; C2-C4-C5-N6 -61°; C4-C5-N6-H17 46°; C4-C5-C9-F10 161°; hydrogen bond N6-H···O3 2.23 Å	0.133